Dissociation curves, computed (isolated molecules, molecules kept rigid in the shapes that they have in contact, zero with the same shapes far apart, ±0.004 eV)

SN1CCCO1 and ethylene (C=C), S···C:

distance (Å),interaction energy (eV)
3.76,-0.079
3.96,-0.118
4.16,-0.128
4.36,-0.122
4.56,-0.109
4.86,-0.086
5.16,-0.065
5.66,-0.039
6.16,-0.023
7.16,-0.008
8.16,-0.004
10.16,-0.001

CN(C)C=C=O and ethylene (C=C), C···C:

distance (Å),interaction energy (eV)
3.23,-0.052
3.43,-0.110
3.63,-0.122
3.83,-0.115
4.03,-0.100
4.33,-0.076
4.63,-0.055
5.13,-0.032
5.63,-0.019
6.63,-0.007
7.63,-0.003
9.63,-0.001

Fc1cncs1 and water (O), N···H:

distance (Å),interaction energy (eV)
1.62,-0.079
1.82,-0.239
2.02,-0.273
2.22,-0.255
2.42,-0.219
2.72,-0.164
3.02,-0.120
3.52,-0.071
4.02,-0.044
5.02,-0.019
6.02,-0.010
8.02,-0.004

FC(F)[C@@H](F)Cl and fluoromethane (CF), Cl···C:

distance (Å),interaction energy (eV)
3.52,-0.080
3.72,-0.136
3.92,-0.149
4.12,-0.142
4.32,-0.126
4.62,-0.099
4.92,-0.075
5.42,-0.047
5.92,-0.030
6.92,-0.014
7.92,-0.007
9.92,-0.003